Bonds broken and formed, calculated (isolated molecules, 298.15 K, bond dissociation enthalpies in kJ/mol, machine-learned potential, ±2 kJ/mol):

COCCC(=O)OO[N+](=O)[O-] + chlorine (ClCl) → hydrogen chloride (Cl) + O=C(CCOCCl)OO[N+](=O)[O-]
Broken: H-C in COCCC(=O)OO[N+](=O)[O-] 406, Cl-Cl in chlorine (ClCl) 242
Formed: H-Cl in hydrogen chloride (Cl) 431, C-Cl in O=C(CCOCCl)OO[N+](=O)[O-] 351
ΔH = 648 - 782 = -134 kJ/mol

CP(C)CC(=O)OO[N+](=O)[O-] + hydrogen fluoride (F) → O=C(CF)OO[N+](=O)[O-] + CPC
Broken: C-P in CP(C)CC(=O)OO[N+](=O)[O-] 301, F-H in hydrogen fluoride (F) 570
Formed: C-F in O=C(CF)OO[N+](=O)[O-] 428, P-H in CPC 335
ΔH = 871 - 763 = 108 kJ/mol

NCC(=O)OO[N+](=O)[O-] + methane (C) → CCC(=O)OO[N+](=O)[O-] + ammonia (N)
Broken: C-N in NCC(=O)OO[N+](=O)[O-] 345, C-H in methane (C) 438
Formed: C-C in CCC(=O)OO[N+](=O)[O-] 365, N-H in ammonia (N) 449
ΔH = 783 - 814 = -31 kJ/mol